Geometry, computed (gas phase, Å, at the energy minimum)

**CN(C)[C@H]1CCO[C@H](/N=C\c2cccc(OC(F)(F)F)c2)C1, C15H19F3N2O2**

41
CN(C)[C@H]1CCO[C@H](/N=C\c2cccc(OC(F)(F)F)c2)C1 C15H19F3N2O2
O 1.832 1.427 -1.137
C -1.042 1.737 -1.440
H 2.349 -4.027 -0.734
C 1.289 2.051 -2.292
H 2.038 2.774 -2.608
F 0.372 -0.862 5.453
C 0.952 -2.612 2.538
H -2.260 3.961 -2.436
H -1.032 0.207 0.093
H 0.895 -2.588 -1.983
C 0.661 -1.964 1.350
O 0.374 -2.149 3.725
H 0.011 -1.103 1.371
C -3.253 1.442 -0.516
H 2.858 -5.147 1.408
C -2.888 3.130 -2.129
N -2.282 2.399 -1.026
H -0.289 1.740 0.564
C -0.031 2.736 -1.994
H -2.906 0.989 0.408
H -3.074 2.488 -3.006
F 1.057 -0.030 3.589
H -3.471 0.641 -1.241
H 1.936 -4.223 3.537
H -0.390 3.190 -2.918
H 1.491 0.148 0.332
H -3.841 3.538 -1.800
C 1.741 -3.749 2.587
C 1.963 -3.624 0.193
N 0.846 -0.638 -1.532
C 1.186 -2.462 0.156
F 2.280 -1.445 4.638
C -0.399 1.022 -0.253
H 1.162 1.310 -3.084
C 0.946 -1.856 -1.177
H -1.259 0.991 -2.225
H -4.182 1.964 -0.297
C 0.981 0.453 -0.583
C 1.019 -1.135 4.337
C 2.247 -4.256 1.396
H 0.117 3.531 -1.259

Rotational constants (GHz): 0.408, 0.152, 0.130

**CN(C)[C@H]1CCO[C@H]2[C@H]3CCC[C@@]231, C11H19NO**

32
CN(C)[C@H]1CCO[C@H]2[C@H]3CCC[C@@]231 C11H19NO
C -0.853 -2.300 -0.915
H 2.180 0.129 -0.214
H 1.010 -3.387 0.710
C 0.373 -0.801 0.465
H 2.440 -0.826 1.234
C 1.735 1.130 1.676
H 0.740 1.928 -0.906
H 0.442 0.455 -1.835
C -0.451 0.422 0.124
H -3.119 2.289 -0.627
H 2.361 -2.551 -0.086
H -1.060 2.642 -2.377
C -1.267 1.816 -1.697
H -0.780 -3.014 -1.734
H -1.497 -1.479 -1.223
H 1.668 0.795 2.717
H -0.520 0.630 2.266
H -1.324 -2.804 -0.056
C -1.710 1.199 0.598
N 0.471 -1.794 -0.595
H -0.017 -1.269 1.386
C 1.339 -2.896 -0.221
H 1.337 -3.640 -1.015
H -1.723 3.230 -0.115
H -1.849 1.070 -2.243
H -2.529 0.735 1.133
C -0.004 1.165 -1.141
C -0.433 1.242 1.368
H 2.666 1.678 1.552
C 1.752 -0.128 0.755
C -2.045 2.245 -0.453
O 0.670 2.089 1.471

Rotational constants (GHz): 1.158, 0.739, 0.541

**CN(C)[C@H]1CCO[C@H]2[C@@H]3CCC[C@@]321, C11H19NO**

32
CN(C)[C@H]1CCO[C@H]2[C@@H]3CCC[C@@]321 C11H19NO
H -2.849 -2.218 -0.036
N 0.766 1.175 -1.183
C -2.701 -0.228 0.795
C -1.368 -1.029 -1.080
C -0.401 -0.629 0.021
H -1.391 -0.219 -1.810
C 0.234 2.301 -0.439
O 0.605 -1.471 2.160
H 2.363 0.700 -2.439
H -0.718 2.038 0.013
C 0.929 -0.055 -0.406
H -3.561 -0.999 -1.073
H 1.656 0.813 1.458
C -2.732 -1.196 -0.397
C 1.987 1.550 -1.870
C 1.910 0.006 0.768
H 2.599 -1.337 2.324
C -0.477 -1.468 1.271
H -3.361 -0.545 1.603
H 1.347 -0.780 -1.116
H -1.050 -1.936 -1.598
H 1.771 2.359 -2.567
H 0.066 3.125 -1.132
H -3.016 0.771 0.484
H 2.784 1.894 -1.194
H 0.908 2.663 0.352
H 2.923 0.185 0.402
H -0.895 0.586 1.878
C 1.861 -1.307 1.525
C -1.247 -0.182 1.203
H 2.055 -2.145 0.844
H -0.996 -2.420 1.239

Rotational constants (GHz): 1.072, 0.775, 0.554